## Acidities (calculated, gas phase, 298.15 K, ±0.03 eV)

### O=S(=O)(c1cncnn1)N(B(O)O)c1csc2nnccc12

| ion formed | atom | deprotonation enthalpy (eV) |
| --- | --- | --- |
| O=S(=O)(c1cncnn1)N(B([O-])O)c1csc2nnccc12 | O | 14.504 |

### O=S(=O)(c1cnnc(C(F)F)n1)c1ccn[nH]1

| ion formed | atom | deprotonation enthalpy (eV) |
| --- | --- | --- |
| O=S(=O)(c1cnnc(C(F)F)n1)c1ccn[n-]1 | N | 14.004 |

### O=S(=O)(c1cnsc1)C1CCCS1

| ion formed | atom | deprotonation enthalpy (eV) |
| --- | --- | --- |
| O=S(=O)(c1cnsc1)[C-]1CCCS1 | C | 15.288 |

### O=S(=O)(c1cocn1)C1CCCCNC1

| ion formed | atom | deprotonation enthalpy (eV) |
| --- | --- | --- |
| O=S(=O)(c1cocn1)[C-]1CCCCNC1 | C | 15.659 |
| O=S(=O)(c1cocn1)C1CCCC[N-]C1 | N | 16.337 |